# Computed dissociation curves (gas phase, molecules kept rigid in the shapes that they have in contact, zero with the same shapes far apart, ±0.1 kcal/mol)

## C/N=N/CCN and water (O), N···H

distance (Å): energy (kcal/mol)
- 1.52: -2.9
- 1.72: -7.4
- 1.92: -8.3
- 2.12: -7.8
- 2.32: -6.8
- 2.62: -5.1
- 2.92: -3.7
- 3.42: -2.2
- 3.92: -1.3
- 4.92: -0.5
- 5.92: -0.3
- 7.92: -0.1

## pyridinium (c1cc[nH+]cc1) and hydrogen chloride (Cl), H···Cl

- 1.88: -3.1
- 2.08: -6.2
- 2.28: -6.9
- 2.48: -6.5
- 2.68: -5.8
- 2.98: -4.6
- 3.28: -3.6
- 3.78: -2.5
- 4.28: -1.7
- 5.28: -1.0
- 6.28: -0.6
- 8.28: -0.3

## fluoromethane (CF) and butane (CCCC), C···C

- 3.27: -0.5
- 3.47: -1.5
- 3.67: -1.8
- 3.87: -1.6
- 4.07: -1.4
- 4.37: -1.0
- 4.67: -0.7
- 5.17: -0.4
- 5.67: -0.2
- 6.67: -0.1
- 7.67: 0.0
- 9.67: 0.0

## CC#C[C@@H](C)F and methylamine (CN), C···N

- 2.91: -1.8
- 3.11: -3.5
- 3.31: -3.9
- 3.51: -3.7
- 3.71: -3.2
- 4.01: -2.4
- 4.31: -1.8
- 4.81: -1.0
- 5.31: -0.6
- 6.31: -0.2
- 7.31: -0.1
- 9.31: 0.0

## NC[C@@H](Cl)CF and bromomethane (CBr), C···Br

- 3.40: -2.7
- 3.60: -4.2
- 3.80: -4.5
- 4.00: -4.3
- 4.20: -3.8
- 4.50: -3.0
- 4.80: -2.3
- 5.30: -1.5
- 5.80: -1.0
- 6.80: -0.4
- 7.80: -0.2
- 9.80: -0.1

## CC/C(O)=C/Br and 2-pyridone (O=c1cccc[nH]1), Br···H

- 2.56: -5.5
- 2.76: -7.1
- 2.96: -7.5
- 3.16: -7.2
- 3.36: -6.6
- 3.66: -5.4
- 3.96: -4.3
- 4.46: -2.8
- 4.96: -1.8
- 5.96: -0.8
- 6.96: -0.4
- 8.96: -0.1